**Reaction enthalpies from bond strengths, calculated (gas phase, 298.15 K, bond dissociation enthalpies in kJ/mol, ±1.9 kJ/mol)**

CSCC=O + Cl → CSCCl + C=O; broken C-C in CSCC=O 319.0, Cl-H in Cl 431.1; formed C-Cl in CSCCl 318.0, C-H in C=O 368.5; ΔH 750.1 - 686.5 = 63.6 kJ/mol

FC1COC(Br)C1 + S → SC1COC(Br)C1 + F; broken C-F in FC1COC(Br)C1 467.9, S-H in S 380.5; formed C-S in SC1COC(Br)C1 302.3, F-H in F 570.3; ΔH 848.4 - 872.6 = -24.2 kJ/mol

CP(C)CCCCCl + F → CP(C)CCCF + CCl; broken C-C in CP(C)CCCCCl 371.5, F-H in F 570.3; formed C-F in CP(C)CCCF 474.0, C-H in CCl 414.8; ΔH 941.8 - 888.8 = 53.0 kJ/mol